Calculated positions (Å) and forces (eV/Å, ±0.009), distorted molecules. Atoms in the order of the SMILES, hydrogens last

Cc1ccc(/N=C\C=C\CF)cc1

Energy above the relaxed shape: 3.770 eV

atom x y z Fx Fy Fz
C1 -2.272 2.445 2.445 -3.257 1.332 -0.176
C2 -1.621 1.308 1.838 -3.468 -1.760 -3.749
C3 -2.323 0.698 0.658 3.962 -2.602 1.689
C4 -1.881 -0.483 0.070 5.599 3.483 10.168
C5 -0.613 -1.141 0.702 -4.443 -0.877 -5.797
N6 -0.141 -2.336 0.121 1.828 -0.746 -2.096
C7 0.816 -2.344 -0.843 -4.593 5.453 5.276
C8 1.356 -1.083 -1.307 -0.079 1.907 -1.579
C9 2.245 -1.097 -2.323 1.611 -0.550 -0.444
C10 2.938 0.072 -3.017 1.745 -6.273 -2.780
F11 2.466 1.143 -2.606 -2.021 6.291 2.137
C12 -0.086 -0.582 1.714 0.184 4.125 3.567
C13 -0.564 0.659 2.278 -0.698 -3.259 -3.198
H14 -1.603 3.012 2.983 1.492 1.226 1.568
H15 -3.160 2.195 3.128 1.326 0.039 -0.898
H16 -2.707 3.180 1.705 0.424 -0.950 0.436
H17 -3.157 1.075 0.255 -2.926 1.984 -1.222
H18 -2.073 -0.847 -0.751 -3.000 -3.504 -8.156
H19 0.989 -3.258 -1.167 1.468 -3.873 -1.888
H20 0.895 -0.040 -1.040 0.861 -2.378 0.002
H21 2.673 -2.054 -2.661 -0.408 0.197 0.212
H22 4.048 -0.010 -2.972 -0.432 0.117 0.838
H23 2.831 -0.024 -4.132 -0.505 -0.077 0.615
H24 0.738 -0.953 2.173 2.426 -1.297 1.157
H25 -0.053 1.036 3.010 2.903 1.989 4.319

Bond to hydrogen, length, relaxed length, force on H away from its neighbour:
C1–H14 1.029 1.089 2.466
C1–H15 1.148 1.091 -1.569
C1–H16 1.130 1.089 -1.067
C3–H17 1.000 1.083 3.681
C4–H18 0.918 1.081 9.307
C7–H19 0.985 1.089 4.473
C8–H20 1.171 1.081 -2.456
C9–H21 1.101 1.087 -0.395
C10–H22 1.114 1.091 -0.405
C10–H23 1.124 1.091 -0.555
C12–H24 1.014 1.083 2.971
C13–H25 0.969 1.083 5.567

CC(C)c1ccc(Br)s1

Energy above the relaxed shape: 0.959 eV

atom x y z Fx Fy Fz
C1 -1.215 1.175 1.314 -5.836 -1.983 -4.121
C2 -0.329 0.030 1.094 1.760 -0.433 0.616
C3 0.907 0.396 1.916 0.796 -0.619 0.023
C4 0.023 -0.262 -0.335 -0.140 0.198 -0.011
C5 -0.145 -1.430 -1.023 -0.005 0.012 0.039
C6 0.297 -1.369 -2.377 0.009 0.004 0.049
C7 0.797 -0.140 -2.681 -0.012 -0.003 -0.009
Br8 1.489 0.417 -4.324 0.000 0.000 0.011
S9 0.737 0.943 -1.350 -0.003 0.015 0.010
H10 -1.006 2.068 0.815 0.998 1.451 -0.277
H11 -1.681 1.274 2.238 0.000 0.326 1.891
H12 -2.279 0.862 0.624 2.514 0.891 1.711
H13 -0.746 -0.899 1.491 -0.143 0.164 0.030
H14 1.667 -0.381 1.850 0.122 0.031 0.084
H15 0.641 0.537 2.963 -0.026 -0.016 -0.018
H16 1.344 1.327 1.552 -0.024 -0.031 -0.014
H17 -0.575 -2.313 -0.573 -0.011 0.005 -0.007
H18 0.250 -2.183 -3.082 0.000 -0.012 -0.009

Bond to hydrogen, length, relaxed length, force on H away from its neighbour:
C1–H10 1.044 1.091 1.573
C1–H11 1.040 1.089 1.712
C1–H12 1.306 1.089 -3.165
C2–H13 1.093 1.093 -0.074
C3–H14 1.089 1.089 0.058
C3–H15 1.089 1.089 -0.013
C3–H16 1.091 1.091 -0.031
C5–H17 1.080 1.080 -0.003
C6–H18 1.078 1.078 0.015

C=C[C@@H](CO)O/C=C\CC#N

Energy above the relaxed shape: 4.365 eV

atom x y z Fx Fy Fz
C1 2.255 -1.079 -0.504 0.710 -12.528 0.922
C2 2.216 0.099 -0.804 -3.523 7.033 -1.569
C3 0.991 0.982 -0.718 0.310 -1.773 5.259
C4 0.384 1.488 -1.890 5.605 -5.930 -6.222
O5 -0.588 2.270 -1.894 0.201 7.891 -3.000
O6 -0.014 0.125 -0.004 -0.031 1.877 -3.103
C7 -0.086 0.261 1.289 -3.740 -5.375 1.775
C8 -0.887 -0.685 1.982 3.760 4.679 0.546
C9 -1.860 -1.381 1.252 -4.179 -3.379 -0.616
C10 -3.263 -1.063 1.635 -6.699 3.873 1.722
N11 -4.387 -0.620 1.944 6.728 -2.923 -1.812
H12 3.216 -1.813 -0.856 -2.560 2.307 1.483
H13 1.310 -1.706 -0.190 2.118 1.443 -0.416
H14 3.003 0.570 -1.174 3.530 2.003 -1.630
H15 1.279 1.814 -0.032 -0.530 -0.288 -0.253
H16 0.125 0.595 -2.628 0.710 0.695 1.454
H17 1.274 1.879 -2.448 -0.709 0.437 0.177
H18 -1.244 1.996 -1.419 -5.989 -2.441 4.225
H19 0.725 0.609 1.745 3.013 2.217 2.036
H20 -0.812 -0.641 3.086 -0.388 -0.293 -0.929
H21 -1.967 -2.461 1.479 1.063 0.004 -0.016
H22 -1.862 -1.367 0.167 0.601 0.473 -0.035

Bond to hydrogen, length, relaxed length, force on H away from its neighbour:
C1–H12 1.259 1.081 -3.712
C1–H13 1.177 1.080 -2.581
C2–H14 0.989 1.084 4.373
C3–H15 1.116 1.096 -0.507
C4–H16 1.187 1.094 -1.582
C4–H17 1.121 1.088 -0.499
O5–H18 0.855 0.960 7.724
C7–H19 0.993 1.083 4.171
C8–H20 1.107 1.079 -0.964
C9–H21 1.109 1.091 -0.110
C9–H22 1.085 1.089 0.040

COC(=O)C[C@@H](CO)c1ccc(OC)cc1

Energy above the relaxed shape: 7.137 eV

atom x y z Fx Fy Fz
C1 1.610 4.029 -3.118 -3.998 4.069 1.558
O2 0.830 3.413 -2.109 3.532 -3.696 0.334
C3 1.653 2.202 -1.685 -6.459 3.147 4.404
O4 2.705 1.862 -2.004 2.947 -0.318 -2.235
C5 0.845 1.661 -0.479 4.610 -6.844 -2.706
C6 0.085 0.238 -1.016 -0.053 3.405 -4.411
C7 1.004 -0.692 -1.907 2.471 6.083 -0.083
O8 2.370 -0.826 -1.325 -4.477 -4.715 0.022
C9 -0.526 -0.398 0.054 -5.589 -1.581 5.580
C10 -1.972 -0.131 0.366 6.674 -3.460 -0.179
C11 -2.497 -0.975 1.347 -7.132 5.244 -3.052
C12 -1.936 -1.648 2.266 7.991 -3.233 0.012
O13 -2.644 -2.142 3.223 -0.463 -3.400 4.088
C14 -1.948 -3.139 4.117 4.953 1.181 -2.849
C15 -0.384 -1.982 1.940 -10.120 1.019 3.606
C16 0.133 -1.324 1.023 2.048 5.274 -8.087
H17 1.695 3.469 -3.938 0.332 -2.362 -3.183
H18 0.899 4.892 -3.326 1.416 -0.611 -0.376
H19 2.539 4.391 -2.820 1.542 0.481 0.892
H20 0.165 2.240 -0.072 -3.129 2.941 1.659
H21 1.570 1.175 0.293 -1.069 1.345 -1.250
H22 -0.873 0.683 -1.827 2.794 -1.318 2.223
H23 1.014 -0.079 -2.900 0.571 -1.349 1.374
H24 0.591 -1.594 -2.120 -0.949 -2.759 -0.078
H25 2.847 -0.086 -1.451 2.083 4.042 -0.949
H26 -2.448 0.355 -0.401 -1.769 1.266 -1.152
H27 -3.638 -0.804 1.510 1.779 -0.488 -0.229
H28 -2.576 -3.549 4.848 -1.195 -0.276 0.501
H29 -1.010 -2.570 4.646 -2.406 -1.205 -1.074
H30 -1.331 -4.024 3.443 -2.234 2.349 1.718
H31 0.016 -2.512 2.628 3.215 -3.670 3.862
H32 1.108 -1.455 0.695 2.086 -0.564 0.060

Bond to hydrogen, length, relaxed length, force on H away from its neighbour:
C1–H17 0.997 1.088 3.974
C1–H18 1.137 1.083 -1.280
C1–H19 1.041 1.087 1.799
C5–H20 0.981 1.087 4.591
C5–H21 1.165 1.089 -2.054
C6–H22 1.332 1.095 -3.804
C7–H23 1.167 1.093 -1.873
C7–H24 1.015 1.089 2.855
O8–H25 0.889 0.964 4.615
C10–H26 1.025 1.083 2.283
C11–H27 1.165 1.080 -1.846
C14–H28 1.047 1.085 1.174
C14–H29 1.218 1.091 -2.882
C14–H30 1.272 1.091 -3.628
C15–H31 0.956 1.079 6.158
C16–H32 1.037 1.080 2.014

COCC[C@@H](C)OC(=O)Cc1ccncc1

Energy above the relaxed shape: 0.707 eV

atom x y z Fx Fy Fz
C1 1.987 -1.723 -1.169 0.027 -0.008 0.023
O2 0.990 -0.958 -1.808 -0.027 0.000 -0.016
C3 -0.301 -1.443 -1.512 0.006 0.003 -0.004
C4 -1.317 -0.534 -2.170 0.022 -0.006 -0.005
C5 -1.159 0.916 -1.761 -0.024 0.033 -0.011
C6 -2.209 1.822 -2.365 0.007 -0.036 -0.004
O7 -1.278 0.940 -0.315 0.012 -0.004 0.011
C8 -0.582 1.888 0.324 0.011 0.016 -0.037
O9 0.035 2.772 -0.213 -0.021 -0.027 0.028
C10 -0.633 1.663 1.819 -0.079 -0.041 -0.012
C11 0.282 0.523 2.181 0.295 -0.372 0.116
C12 -0.208 -0.746 2.467 0.250 -2.529 0.634
C13 0.644 -1.887 2.786 3.882 10.658 -2.449
N14 2.013 -1.612 2.779 -1.486 -1.579 0.323
C15 2.477 -0.390 2.500 -0.712 -0.338 0.046
C16 1.664 0.696 2.198 -0.047 0.045 -0.015
H17 2.946 -1.273 -1.411 -0.008 -0.010 -0.006
H18 1.853 -1.719 -0.083 -0.001 0.000 -0.004
H19 1.976 -2.759 -1.520 -0.002 0.013 0.003
H20 -0.414 -2.469 -1.884 0.000 0.007 -0.001
H21 -0.450 -1.459 -0.427 -0.002 0.000 0.006
H22 -2.322 -0.879 -1.917 -0.010 -0.005 0.002
H23 -1.210 -0.590 -3.254 -0.001 0.002 0.005
H24 -0.161 1.268 -2.010 0.007 -0.006 0.001
H25 -3.205 1.501 -2.062 0.001 0.003 -0.004
H26 -2.148 1.783 -3.452 -0.002 0.005 0.002
H27 -2.053 2.851 -2.049 0.003 0.016 0.011
H28 -0.314 2.583 2.301 0.016 -0.003 0.016
H29 -1.655 1.431 2.115 0.021 0.006 -0.008
H30 -1.273 -0.940 2.462 -0.113 0.227 -0.058
H31 0.323 -2.761 2.987 -2.032 -6.012 1.393
H32 3.552 -0.275 2.517 0.016 -0.062 0.017
H33 2.103 1.659 1.972 -0.008 0.002 -0.001

Bond to hydrogen, length, relaxed length, force on H away from its neighbour:
C1–H17 1.087 1.087 -0.010
C1–H18 1.094 1.094 -0.004
C1–H19 1.094 1.094 -0.013
C3–H20 1.097 1.097 -0.006
C3–H21 1.095 1.095 0.006
C4–H22 1.092 1.092 0.011
C4–H23 1.091 1.091 -0.005
C5–H24 1.087 1.087 0.004
C6–H25 1.089 1.089 -0.003
C6–H26 1.089 1.089 -0.002
C6–H27 1.088 1.088 0.019
C10–H28 1.087 1.087 0.009
C10–H29 1.089 1.089 -0.023
C12–H30 1.083 1.083 0.071
C13–H31 0.953 1.082 6.495
C15–H32 1.081 1.081 0.010
C16–H33 1.082 1.082 -0.001

C[S@@](=O)[C@@H]1O[C@H]1C=O

Energy above the relaxed shape: 0.876 eV

atom x y z Fx Fy Fz
C1 -0.626 -2.337 -0.504 1.655 2.652 -1.527
S2 0.854 -1.452 0.114 0.877 1.612 -2.398
O3 1.746 -1.052 -1.114 -2.179 -1.065 2.721
C4 -0.150 0.036 0.516 2.305 2.466 -4.092
O5 -0.767 0.764 -0.623 1.123 -0.941 1.529
C6 0.436 1.348 -0.037 -1.299 -1.497 0.126
C7 0.187 2.595 0.680 1.860 2.584 1.787
O8 1.105 3.442 0.905 -3.234 -2.668 -0.801
H9 -0.197 -3.231 -0.797 0.179 -1.971 -0.792
H10 -0.999 -1.703 -1.327 0.201 -0.562 0.189
H11 -1.324 -2.389 0.249 -1.466 -0.403 1.786
H12 -0.647 0.076 1.407 -1.446 -0.155 2.183
H13 1.318 1.340 -0.639 0.424 -0.445 -0.384
H14 -0.873 2.671 1.083 1.001 0.390 -0.329

Bond to hydrogen, length, relaxed length, force on H away from its neighbour:
C1–H9 1.034 1.087 2.003
C1–H10 1.104 1.088 -0.532
C1–H11 1.028 1.089 2.324
C4–H12 1.021 1.087 2.603
C6–H13 1.068 1.084 0.570
C7–H14 1.137 1.105 -1.024

C=NOC(=O)CSC

Energy above the relaxed shape: 1.071 eV

atom x y z Fx Fy Fz
C1 2.151 0.968 -2.128 2.134 0.367 0.429
N2 1.132 0.407 -1.600 1.803 0.101 -1.922
O3 0.531 1.376 -0.892 -4.187 -1.114 2.747
C4 -0.658 0.774 -0.262 -1.107 6.858 2.959
O5 -1.305 1.619 0.473 2.758 -4.124 -3.288
C6 -0.987 -0.644 -0.415 -2.478 0.729 2.782
S7 0.055 -1.547 0.744 -0.042 -0.327 0.161
C8 -0.673 -1.001 2.309 -0.408 0.593 -0.731
H9 2.839 0.346 -2.713 -0.532 0.295 0.143
H10 2.513 2.008 -1.776 -0.910 -1.631 -0.897
H11 -2.115 -0.717 -0.119 2.073 -0.088 -0.655
H12 -0.790 -0.960 -1.365 0.389 -1.105 -2.343
H13 -0.543 0.090 2.411 0.018 -0.591 0.235
H14 -0.166 -1.579 3.055 0.377 0.006 0.510
H15 -1.737 -1.246 2.358 0.114 0.032 -0.130

Bond to hydrogen, length, relaxed length, force on H away from its neighbour:
C1–H9 1.097 1.079 -0.577
C1–H10 1.156 1.084 -2.025
C6–H11 1.168 1.087 -2.162
C6–H12 1.020 1.084 2.599
C8–H13 1.103 1.088 -0.560
C8–H14 1.071 1.088 0.530
C8–H15 1.093 1.088 -0.124

C=CO[C@@H](C)/C=C/CC(C)=O

Energy above the relaxed shape: 6.983 eV

atom x y z Fx Fy Fz
C1 2.386 -1.330 0.866 0.417 -2.902 1.208
C2 2.141 -2.304 -0.036 -1.146 0.094 0.705
O3 1.447 -2.175 -1.197 0.476 -0.879 0.720
C4 1.066 -0.882 -1.485 -1.220 -4.839 -7.246
C5 1.003 -0.890 -3.103 -5.700 0.873 0.032
C6 -0.091 -0.425 -0.907 -3.307 -8.113 -1.395
C7 -0.096 0.701 -0.469 -5.735 9.119 7.651
C8 -1.542 1.173 0.527 4.970 -2.024 -2.050
C9 -1.349 1.843 1.808 3.395 -6.202 -2.849
C10 -2.448 1.770 2.589 -5.476 5.936 6.062
O11 -0.210 1.858 2.138 3.370 2.478 2.289
H12 1.830 -0.453 0.857 -0.172 1.745 -0.220
H13 2.759 -1.691 1.864 -0.173 0.573 -1.289
H14 2.172 -3.361 0.162 1.041 -0.178 0.167
H15 1.788 -0.281 -1.431 5.996 4.775 1.682
H16 1.933 -1.172 -3.571 -0.161 -0.772 -0.120
H17 -0.164 -1.489 -3.359 3.977 0.944 0.277
H18 0.669 0.138 -3.548 0.955 -1.443 1.182
H19 -0.930 -1.211 -0.841 1.064 1.532 0.026
H20 0.517 1.527 -0.244 1.537 0.168 -0.645
H21 -2.241 0.444 0.440 -2.065 -2.216 0.190
H22 -1.838 1.942 0.032 -2.559 4.663 -4.313
H23 -3.047 0.947 2.925 0.941 -1.249 -0.021
H24 -3.247 2.321 2.083 -0.176 0.148 -0.367
H25 -2.301 2.554 3.519 -0.250 -2.231 -1.673

Bond to hydrogen, length, relaxed length, force on H away from its neighbour:
C1–H12 1.038 1.077 1.568
C1–H13 1.125 1.079 -1.385
C2–H14 1.076 1.081 0.236
C4–H15 0.941 1.094 7.747
C5–H16 1.079 1.089 0.115
C5–H17 1.336 1.090 -3.949
C5–H18 1.169 1.088 -1.992
C6–H19 1.152 1.086 -1.819
C7–H20 1.053 1.084 0.889
C8–H21 1.014 1.092 3.001
C8–H22 0.961 1.096 6.739
C10–H23 1.072 1.090 0.427
C10–H24 1.095 1.090 0.373
C10–H25 1.225 1.086 -2.727